**Proton affinities of CCCCC(CN)NC(C)=O (calculated, isolated molecules, 298.15 K, from a machine-learned potential, ±0.5 kcal/mol)**

{"ion_formed": "CCCCC(C[NH3+])NC(C)=O", "atom": "N", "proton_affinity_kcal_per_mol": 234.5}